## Enthalpies of homolysis, calculated (isolated molecules, 298.15 K, from a machine-learned potential, ±2 kJ/mol)

### CC(=O)NCC(O)CS

bond  radicals formed           enthalpy of homolysis (kJ/mol)
O-H   CC(=O)NCC([O])CS + [H]    449
N-H   CC(=O)[N]CC(O)CS + [H]    447
C-H   [CH2]C(=O)NCC(O)CS + [H]  412
C-N   CC([NH])=O + [CH2]C(O)CS  410
C-N   C[C]=O + [NH]CC(O)CS      407
C-O   CC(=O)NC[CH]CS + [OH]     402
C-H   CC(=O)N[CH]C(O)CS + [H]   392
C-H   CC(=O)NCC(O)[CH]S + [H]   389
C-H   CC(=O)NC[C](O)CS + [H]    376
C-C   [CH3] + O=[C]NCC(O)CS     372
S-H   CC(=O)NCC(O)C[S] + [H]    362
C-C   [CH2]NC(C)=O + O[CH]CS    340
C-C   CC(=O)NC[CH]O + [CH2]S    331
C-S   [CH2]C(O)CNC(C)=O + [SH]  321

### CC(=O)OCC(O)CN

bond  radicals formed            enthalpy of homolysis (kJ/mol)
O-H   CC(=O)OCC([O])CN + [H]     444
N-H   CC(=O)OCC(O)C[NH] + [H]    418
C-H   [CH2]C(=O)OCC(O)CN + [H]   412
C-H   CC(=O)O[CH]C(O)CN + [H]    412
C-O   C[C]=O + NCC(O)C[O]        411
C-O   CC(=O)OC[CH]CN + [OH]      410
C-C   [CH3] + NCC(O)CO[C]=O      387
C-H   CC(=O)OCC(O)[CH]N + [H]    383
C-H   CC(=O)OC[C](O)CN + [H]     383
C-O   CC([O])=O + [CH2]C(O)CN    371
C-N   [CH2]C(O)COC(C)=O + [NH2]  366
C-C   [CH2]OC(C)=O + NC[CH]O     354
C-C   CC(=O)OC[CH]O + [CH2]N     320

### CC(C)CC(O)CBr

bond  radicals formed          enthalpy of homolysis (kJ/mol)
O-H   CC(C)CC([O])CBr + [H]    447
C-H   [CH2]C(C)CC(O)CBr + [H]  425
C-H   CC(C)CC(O)[CH]Br + [H]   418
C-H   CC(C)[CH]C(O)CBr + [H]   417
C-H   C[C](C)CC(O)CBr + [H]    401
C-O   CC(C)C[CH]CBr + [OH]     386
C-H   CC(C)C[C](O)CBr + [H]    373
C-C   C[CH]C + [CH2]C(O)CBr    367
C-C   [CH3] + C[CH]CC(O)CBr    367
C-C   CC(C)C[CH]O + [CH2]Br    365
C-C   [CH2]C(C)C + O[CH]CBr    347
C-Br  [CH2]C(O)CC(C)C + [Br]   302